Conformers of O=C(N1CC[C@@H]1S[C@H](c1ncn[nH]1)[N+](=O)[O-])N1C[C@@H]1Cl (calculated, isolated molecules, atoms numbered as in the SMILES, hydrogens last, ±0.1 kcal/mol)

conformer: shape | ΔE (kcal/mol)
1: O1-C2-N3-C4 17°; C5-C6-S7-C8 109°; C6-S7-C8-C9 60°; S7-C8-C9-N10 -176°; S7-C8-N14-O15 -107° | 0.00
2: O1-C2-N3-C4 23°; C5-C6-S7-C8 -69°; C6-S7-C8-C9 -142°; S7-C8-C9-N10 95°; S7-C8-N14-O15 78° | 0.52
3: O1-C2-N3-C4 18°; C5-C6-S7-C8 -51°; C6-S7-C8-C9 -74°; S7-C8-C9-N10 130°; S7-C8-N14-O15 67° | 2.02
4: O1-C2-N3-C4 164°; C5-C6-S7-C8 169°; C6-S7-C8-C9 -76°; S7-C8-C9-N10 92°; S7-C8-N14-O15 68°; hydrogen bond N13-H···O15 2.22 Å | 2.89
5: O1-C2-N3-C4 18°; C5-C6-S7-C8 168°; C6-S7-C8-C9 -72°; S7-C8-C9-N10 97°; S7-C8-N14-O15 -108°; hydrogen bond N13-H···O16 2.24 Å | 3.29